**Electron affinities of radicals, computed (isolated molecules, 298.15 K, machine-learned potential, ±1.8 kJ/mol)**

radical	anion	electron affinity (kJ/mol)
[CH2]C(=O)OC(C)C	[CH2-]C(=O)OC(C)C	166
CC(C[S])CCl	CC(C[S-])CCl	223